## Conformers, calculated (isolated molecules, atoms numbered as in the SMILES, hydrogens last, from a machine-learned potential, ±0.4 kJ/mol)

### C=CCN/C=C\C(=C)C

conformer: shape, energy above the lowest (kJ/mol)
- 1: C1-C2-C3-N4 -1°; C2-C3-N4-C5 -74°; C3-N4-C5-C6 153°; C5-C6-C7-C8 34°, 0.00
- 2: C1-C2-C3-N4 -121°; C2-C3-N4-C5 -167°; C3-N4-C5-C6 -151°; C5-C6-C7-C8 -33°, 2.16
- 3: C1-C2-C3-N4 -123°; C2-C3-N4-C5 -75°; C3-N4-C5-C6 151°; C5-C6-C7-C8 34°, 2.59
- 4: C1-C2-C3-N4 121°; C2-C3-N4-C5 77°; C3-N4-C5-C6 -152°; C5-C6-C7-C8 -178°, 6.41
- 5: C1-C2-C3-N4 -125°; C2-C3-N4-C5 68°; C3-N4-C5-C6 156°; C5-C6-C7-C8 179°, 7.79

### C=CCN/C=C/C(=O)O

- 1: C1-C2-C3-N4 118°; C2-C3-N4-C5 172°; C3-N4-C5-C6 -8°; C5-C6-C7-O8 0°; C6-C7-O9-H18 -180°, 0.00
- 2: C1-C2-C3-N4 -1°; C2-C3-N4-C5 -79°; C3-N4-C5-C6 2°; C5-C6-C7-O8 0°; C6-C7-O9-H18 -180°, 0.18
- 3: C1-C2-C3-N4 -118°; C2-C3-N4-C5 -173°; C3-N4-C5-C6 7°; C5-C6-C7-O8 180°; C6-C7-O9-H18 180°, 2.62
- 4: C1-C2-C3-N4 -1°; C2-C3-N4-C5 -79°; C3-N4-C5-C6 2°; C5-C6-C7-O8 -180°; C6-C7-O9-H18 -180°, 3.09
- 5: C1-C2-C3-N4 4°; C2-C3-N4-C5 -82°; C3-N4-C5-C6 164°; C5-C6-C7-O8 0°; C6-C7-O9-H18 -180°, 4.41

### C=CCN/C=C/C1CC1

- 1: C1-C2-C3-N4 -120°; C2-C3-N4-C5 179°; C3-N4-C5-C6 12°; C5-C6-C7-C8 33°, 0.00
- 2: C1-C2-C3-N4 -136°; C2-C3-N4-C5 81°; C3-N4-C5-C6 -14°; C5-C6-C7-C8 -147°, 2.15
- 3: C1-C2-C3-N4 -1°; C2-C3-N4-C5 72°; C3-N4-C5-C6 -150°; C5-C6-C7-C8 144°, 4.05
- 4: C1-C2-C3-N4 128°; C2-C3-N4-C5 -66°; C3-N4-C5-C6 -14°; C5-C6-C7-C8 -104°, 5.41

### C=CCN/C=C\C1CC1

- 1: C1-C2-C3-N4 3°; C2-C3-N4-C5 -73°; C3-N4-C5-C6 161°; C5-C6-C7-C8 -69°, 0.00
- 2: C1-C2-C3-N4 -122°; C2-C3-N4-C5 -74°; C3-N4-C5-C6 147°; C5-C6-C7-C8 -59°, 0.21
- 3: C1-C2-C3-N4 -123°; C2-C3-N4-C5 -167°; C3-N4-C5-C6 -148°; C5-C6-C7-C8 130°, 0.59
- 4: C1-C2-C3-N4 -7°; C2-C3-N4-C5 167°; C3-N4-C5-C6 149°; C5-C6-C7-C8 -60°, 1.91
- 5: C1-C2-C3-N4 -127°; C2-C3-N4-C5 67°; C3-N4-C5-C6 151°; C5-C6-C7-C8 -64°, 2.06